Tautomers (computed, isolated molecules, 298.15 K, from a machine-learned potential, ±0.3 kcal/mol)

{"tautomer_a": "CC(N=O)=C(N)O", "tautomer_b": "CC(=NO)C(N)=O", "delta_h_a_to_b_kcal_per_mol": -23.8, "delta_g_a_to_b_kcal_per_mol": -24.0}
{"tautomer_a": "CC(N=O)C(N)=O", "tautomer_b": "CC(=NO)C(N)=O", "delta_h_a_to_b_kcal_per_mol": -19.7, "delta_g_a_to_b_kcal_per_mol": -19.8}
{"tautomer_a": "CC(=NO)C(=N)O", "tautomer_b": "CC(=NO)C(N)=O", "delta_h_a_to_b_kcal_per_mol": -11.7, "delta_g_a_to_b_kcal_per_mol": -12.5}
{"tautomer_a": "CC(N=O)C(=N)O", "tautomer_b": "CC(=NO)C(N)=O", "delta_h_a_to_b_kcal_per_mol": -32.4, "delta_g_a_to_b_kcal_per_mol": -32.7}
{"tautomer_a": "[O-][N+](O)=CO[SiH3]", "tautomer_b": "O=[N+]([O-])CO[SiH3]", "delta_h_a_to_b_kcal_per_mol": -11.0, "delta_g_a_to_b_kcal_per_mol": -10.6}
{"tautomer_a": "C=CCC(=O)CC", "tautomer_b": "CC=CC(=O)CC", "delta_h_a_to_b_kcal_per_mol": -4.3, "delta_g_a_to_b_kcal_per_mol": -4.1}
{"tautomer_a": "CC=CC(O)=CC", "tautomer_b": "CC=CC(=O)CC", "delta_h_a_to_b_kcal_per_mol": -9.4, "delta_g_a_to_b_kcal_per_mol": -9.2}
{"tautomer_a": "C=CC=C(O)CC", "tautomer_b": "CC=CC(=O)CC", "delta_h_a_to_b_kcal_per_mol": -10.5, "delta_g_a_to_b_kcal_per_mol": -10.8}
{"tautomer_a": "C=CCC(O)=CC", "tautomer_b": "CC=CC(=O)CC", "delta_h_a_to_b_kcal_per_mol": -14.2, "delta_g_a_to_b_kcal_per_mol": -14.3}
{"tautomer_a": "CCC1=C(O)OC(C)C1", "tautomer_b": "CCC1CC(C)OC1=O", "delta_h_a_to_b_kcal_per_mol": -24.5, "delta_g_a_to_b_kcal_per_mol": -23.7}